Calculated deprotonation enthalpies (isolated molecules, 298.15 K, ±3 kJ/mol)

C#CCC(=O)c1cccc(NC(C)=O)c1:

ion formed: atom, deprotonation enthalpy (kJ/mol)
C#CCC(=O)c1cccc([N-]C(C)=O)c1: N, 1423.6
C#C[CH-]C(=O)c1cccc(NC(C)=O)c1: C, 1433.2
C#CCC(=O)c1cccc(NC([CH2-])=O)c1: C, 1516.9
[C-]#CCC(=O)c1cccc(NC(C)=O)c1: C, 1528.6

C#CCC(=O)c1cccc(OC(C)=O)c1:

C#C[CH-]C(=O)c1cccc(OC(C)=O)c1: C, 1437.4
C#CCC(=O)c1cccc(OC([CH2-])=O)c1: C, 1490.5
[C-]#CCC(=O)c1cccc(OC(C)=O)c1: C, 1525.1

C#CCC(=O)c1cccc(OC)c1:

C#C[CH-]C(=O)c1cccc(OC)c1: C, 1444.1
[C-]#CCC(=O)c1cccc(OC)c1: C, 1539.0